## Bonds broken and formed (computed, gas phase, 298.15 K, bond dissociation enthalpies in kJ/mol, ±2 kJ/mol)

C=COC(=O)CC=O + OO → O=CCC(=O)O + C=COO; broken C-O in C=COC(=O)CC=O 318.5, O-O in OO 209.5; formed C-O in O=CCC(=O)O 457.5, O-O in C=COO 91.3; ΔH 528.0 - 548.8 = -20.8 kJ/mol

FC(F)C1=NNCC1 + OO → OC(F)F + OC1=NNCC1; broken C-C in FC(F)C1=NNCC1 449.4, O-O in OO 209.5; formed C-O in OC(F)F 468.1, C-O in OC1=NNCC1 483.4; ΔH 658.9 - 951.5 = -292.6 kJ/mol

O=CCCCC[N+](=O)[O-] + N → NCC=O + CCC[N+](=O)[O-]; broken C-C in O=CCCCC[N+](=O)[O-] 349.7, N-H in N 448.6; formed C-N in NCC=O 331.9, C-H in CCC[N+](=O)[O-] 427.2; ΔH 798.3 - 759.1 = 39.2 kJ/mol

O=CCC=CCF + BrBr → FCBr + O=CCC=CBr; broken C-C in O=CCC=CCF 427.5, Br-Br in BrBr 192.5; formed C-Br in FCBr 291.9, C-Br in O=CCC=CBr 340.3; ΔH 620.0 - 632.2 = -12.2 kJ/mol